Electron affinities of radicals (computed, isolated molecules, 298.15 K, machine-learned potential, ±0.02 eV):

radical: anion; electron affinity (eV)
- O=C([CH]Br)OCF: O=C([CH-]Br)OCF; 2.396
- O=C([CH]Br)OCOc1ccccc1: O=C([CH-]Br)OCOc1ccccc1; 2.461
- O=C([CH]Br)OCc1ccccc1: O=C([CH-]Br)OCc1ccccc1; 2.163
- O=C([CH]Br)OCc1ccncc1: O=C([CH-]Br)OCc1ccncc1; 2.372